## Tautomeric equilibria (computed, isolated molecules, 298.15 K, ±0.4 kcal/mol)

| tautomer A | tautomer B | ΔH (A to B) (kcal/mol) | ΔG (A to B) (kcal/mol) |
| --- | --- | --- | --- |
| Sc1nccnn1 | S=c1nccn[nH]1 | 0.8 | 0.8 |
| Sc1nccnn1 | S=c1nncc[nH]1 | 11.1 | 10.9 |
| C=Cc1nc(O)c[nH]1 | CCC1=NC(=O)C=N1 | 8.6 | 8.0 |
| C=Cc1nc(O)c[nH]1 | C=CC1=NCC(O)=N1 | 5.3 | 5.6 |
| C=Cc1nc(O)c[nH]1 | C=CC1=NC(=O)CN1 | 0.3 | 0.0 |
| C=Cc1nc(O)c[nH]1 | C=Cc1ncc(O)[nH]1 | 4.6 | 4.3 |